Bond strengths, computed (isolated molecules, 298.15 K, ±0.6 kcal/mol)

**COC(=O)c1cccc(NC(=O)CC(=O)O)c1**

{"bond": "C-C", "radicals_formed": "COC(=O)c1cccc(N[C]=O)c1 + [CH2]C(=O)O", "bond_dissociation_enthalpy_kcal_per_mol": 84.2}
{"bond": "C-O", "radicals_formed": "methyl radical ([CH3]) + [O]C(=O)c1cccc(NC(=O)CC(=O)O)c1", "bond_dissociation_enthalpy_kcal_per_mol": 87.6}
{"bond": "C-N", "radicals_formed": "COC(=O)c1cccc([NH])c1 + O=[C]CC(=O)O", "bond_dissociation_enthalpy_kcal_per_mol": 87.9}
{"bond": "C-C", "radicals_formed": "[CH2]C(=O)Nc1cccc(C(=O)OC)c1 + O=[C]O", "bond_dissociation_enthalpy_kcal_per_mol": 89.6}
{"bond": "C-H", "radicals_formed": "COC(=O)c1cccc(NC(=O)[CH]C(=O)O)c1 + hydrogen atom ([H])", "bond_dissociation_enthalpy_kcal_per_mol": 93.4}
{"bond": "C-H", "radicals_formed": "[CH2]OC(=O)c1cccc(NC(=O)CC(=O)O)c1 + hydrogen atom ([H])", "bond_dissociation_enthalpy_kcal_per_mol": 99.2}
{"bond": "N-H", "radicals_formed": "COC(=O)c1cccc([N]C(=O)CC(=O)O)c1 + hydrogen atom ([H])", "bond_dissociation_enthalpy_kcal_per_mol": 99.9}
{"bond": "C-O", "radicals_formed": "methoxy radical (C[O]) + O=[C]c1cccc(NC(=O)CC(=O)O)c1", "bond_dissociation_enthalpy_kcal_per_mol": 100.7}
{"bond": "C-C", "radicals_formed": "CO[C]=O + O=C(O)CC(=O)Nc1c[c]ccc1", "bond_dissociation_enthalpy_kcal_per_mol": 107.8}
{"bond": "C-O", "radicals_formed": "COC(=O)c1cccc(NC(=O)C[C]=O)c1 + hydroxyl radical ([OH])", "bond_dissociation_enthalpy_kcal_per_mol": 110.7}
{"bond": "O-H", "radicals_formed": "COC(=O)c1cccc(NC(=O)CC([O])=O)c1 + hydrogen atom ([H])", "bond_dissociation_enthalpy_kcal_per_mol": 112.1}
{"bond": "C-H", "radicals_formed": "COC(=O)c1c[c]cc(NC(=O)CC(=O)O)c1 + hydrogen atom ([H])", "bond_dissociation_enthalpy_kcal_per_mol": 112.9}
{"bond": "C-N", "radicals_formed": "COC(=O)c1c[c]ccc1 + [NH]C(=O)CC(=O)O", "bond_dissociation_enthalpy_kcal_per_mol": 113.3}
{"bond": "C-H", "radicals_formed": "COC(=O)c1cc[c]c(NC(=O)CC(=O)O)c1 + hydrogen atom ([H])", "bond_dissociation_enthalpy_kcal_per_mol": 113.4}
{"bond": "C-H", "radicals_formed": "COC(=O)c1[c]ccc(NC(=O)CC(=O)O)c1 + hydrogen atom ([H])", "bond_dissociation_enthalpy_kcal_per_mol": 114.4}
{"bond": "C-H", "radicals_formed": "COC(=O)c1[c]c(NC(=O)CC(=O)O)ccc1 + hydrogen atom ([H])", "bond_dissociation_enthalpy_kcal_per_mol": 114.6}

**COC(=O)c1cccc(NC(=O)CC(C)(C)C)c1**

{"bond": "C-C", "radicals_formed": "[CH2]C(=O)Nc1cccc(C(=O)OC)c1 + tert-butyl radical (C[C](C)C)", "bond_dissociation_enthalpy_kcal_per_mol": 83.4}
{"bond": "C-N", "radicals_formed": "COC(=O)c1cccc([NH])c1 + CC(C)(C)C[C]=O", "bond_dissociation_enthalpy_kcal_per_mol": 83.9}
{"bond": "C-C", "radicals_formed": "COC(=O)c1cccc(NC(=O)C[C](C)C)c1 + methyl radical ([CH3])", "bond_dissociation_enthalpy_kcal_per_mol": 86.8}
{"bond": "C-O", "radicals_formed": "methyl radical ([CH3]) + CC(C)(C)CC(=O)Nc1cccc(C([O])=O)c1", "bond_dissociation_enthalpy_kcal_per_mol": 87.8}
{"bond": "C-C", "radicals_formed": "COC(=O)c1cccc(N[C]=O)c1 + [CH2]C(C)(C)C", "bond_dissociation_enthalpy_kcal_per_mol": 88.1}
{"bond": "C-H", "radicals_formed": "COC(=O)c1cccc(NC(=O)[CH]C(C)(C)C)c1 + hydrogen atom ([H])", "bond_dissociation_enthalpy_kcal_per_mol": 94.6}
{"bond": "N-H", "radicals_formed": "COC(=O)c1cccc([N]C(=O)CC(C)(C)C)c1 + hydrogen atom ([H])", "bond_dissociation_enthalpy_kcal_per_mol": 97.9}
{"bond": "C-H", "radicals_formed": "[CH2]OC(=O)c1cccc(NC(=O)CC(C)(C)C)c1 + hydrogen atom ([H])", "bond_dissociation_enthalpy_kcal_per_mol": 99.2}
{"bond": "C-O", "radicals_formed": "methoxy radical (C[O]) + CC(C)(C)CC(=O)Nc1cccc([C]=O)c1", "bond_dissociation_enthalpy_kcal_per_mol": 100.8}
{"bond": "C-H", "radicals_formed": "[CH2]C(C)(C)CC(=O)Nc1cccc(C(=O)OC)c1 + hydrogen atom ([H])", "bond_dissociation_enthalpy_kcal_per_mol": 102.1}
{"bond": "C-C", "radicals_formed": "CO[C]=O + CC(C)(C)CC(=O)Nc1c[c]ccc1", "bond_dissociation_enthalpy_kcal_per_mol": 108.1}
{"bond": "C-N", "radicals_formed": "COC(=O)c1c[c]ccc1 + CC(C)(C)CC([NH])=O", "bond_dissociation_enthalpy_kcal_per_mol": 110.9}
{"bond": "C-H", "radicals_formed": "COC(=O)c1c[c]cc(NC(=O)CC(C)(C)C)c1 + hydrogen atom ([H])", "bond_dissociation_enthalpy_kcal_per_mol": 112.9}
{"bond": "C-H", "radicals_formed": "COC(=O)c1cc[c]c(NC(=O)CC(C)(C)C)c1 + hydrogen atom ([H])", "bond_dissociation_enthalpy_kcal_per_mol": 113.3}
{"bond": "C-H", "radicals_formed": "COC(=O)c1[c]c(NC(=O)CC(C)(C)C)ccc1 + hydrogen atom ([H])", "bond_dissociation_enthalpy_kcal_per_mol": 114.3}
{"bond": "C-H", "radicals_formed": "COC(=O)c1[c]ccc(NC(=O)CC(C)(C)C)c1 + hydrogen atom ([H])", "bond_dissociation_enthalpy_kcal_per_mol": 114.5}

**COC(=O)c1cccc(NC(=O)CC(C)C)c1**

{"bond": "C-N", "radicals_formed": "COC(=O)c1cccc([NH])c1 + CC(C)C[C]=O", "bond_dissociation_enthalpy_kcal_per_mol": 84.5}
{"bond": "C-C", "radicals_formed": "[CH2]C(=O)Nc1cccc(C(=O)OC)c1 + isopropyl radical (C[CH]C)", "bond_dissociation_enthalpy_kcal_per_mol": 85.0}
{"bond": "C-O", "radicals_formed": "methyl radical ([CH3]) + CC(C)CC(=O)Nc1cccc(C([O])=O)c1", "bond_dissociation_enthalpy_kcal_per_mol": 87.8}
{"bond": "C-C", "radicals_formed": "COC(=O)c1cccc(N[C]=O)c1 + [CH2]C(C)C", "bond_dissociation_enthalpy_kcal_per_mol": 88.4}
{"bond": "C-C", "radicals_formed": "C[CH]CC(=O)Nc1cccc(C(=O)OC)c1 + methyl radical ([CH3])", "bond_dissociation_enthalpy_kcal_per_mol": 89.3}
{"bond": "C-H", "radicals_formed": "COC(=O)c1cccc(NC(=O)[CH]C(C)C)c1 + hydrogen atom ([H])", "bond_dissociation_enthalpy_kcal_per_mol": 94.8}
{"bond": "C-H", "radicals_formed": "COC(=O)c1cccc(NC(=O)C[C](C)C)c1 + hydrogen atom ([H])", "bond_dissociation_enthalpy_kcal_per_mol": 97.0}
{"bond": "N-H", "radicals_formed": "COC(=O)c1cccc([N]C(=O)CC(C)C)c1 + hydrogen atom ([H])", "bond_dissociation_enthalpy_kcal_per_mol": 97.5}
{"bond": "C-H", "radicals_formed": "[CH2]OC(=O)c1cccc(NC(=O)CC(C)C)c1 + hydrogen atom ([H])", "bond_dissociation_enthalpy_kcal_per_mol": 99.2}
{"bond": "C-O", "radicals_formed": "methoxy radical (C[O]) + CC(C)CC(=O)Nc1cccc([C]=O)c1", "bond_dissociation_enthalpy_kcal_per_mol": 100.8}
{"bond": "C-H", "radicals_formed": "[CH2]C(C)CC(=O)Nc1cccc(C(=O)OC)c1 + hydrogen atom ([H])", "bond_dissociation_enthalpy_kcal_per_mol": 101.7}
{"bond": "C-C", "radicals_formed": "CO[C]=O + CC(C)CC(=O)Nc1c[c]ccc1", "bond_dissociation_enthalpy_kcal_per_mol": 108.1}
{"bond": "C-N", "radicals_formed": "COC(=O)c1c[c]ccc1 + CC(C)CC([NH])=O", "bond_dissociation_enthalpy_kcal_per_mol": 110.9}
{"bond": "C-H", "radicals_formed": "COC(=O)c1c[c]cc(NC(=O)CC(C)C)c1 + hydrogen atom ([H])", "bond_dissociation_enthalpy_kcal_per_mol": 112.8}
{"bond": "C-H", "radicals_formed": "COC(=O)c1cc[c]c(NC(=O)CC(C)C)c1 + hydrogen atom ([H])", "bond_dissociation_enthalpy_kcal_per_mol": 113.4}
{"bond": "C-H", "radicals_formed": "COC(=O)c1[c]c(NC(=O)CC(C)C)ccc1 + hydrogen atom ([H])", "bond_dissociation_enthalpy_kcal_per_mol": 114.3}
{"bond": "C-H", "radicals_formed": "COC(=O)c1[c]ccc(NC(=O)CC(C)C)c1 + hydrogen atom ([H])", "bond_dissociation_enthalpy_kcal_per_mol": 114.4}

**COC(=O)c1cccc(NC(=O)CC(F)(F)F)c1**

{"bond": "C-N", "radicals_formed": "COC(=O)c1cccc([NH])c1 + O=[C]CC(F)(F)F", "bond_dissociation_enthalpy_kcal_per_mol": 85.4}
{"bond": "C-C", "radicals_formed": "COC(=O)c1cccc(N[C]=O)c1 + [CH2]C(F)(F)F", "bond_dissociation_enthalpy_kcal_per_mol": 87.5}
{"bond": "C-O", "radicals_formed": "methyl radical ([CH3]) + [O]C(=O)c1cccc(NC(=O)CC(F)(F)F)c1", "bond_dissociation_enthalpy_kcal_per_mol": 88.1}
{"bond": "C-C", "radicals_formed": "[CH2]C(=O)Nc1cccc(C(=O)OC)c1 + F[C](F)F", "bond_dissociation_enthalpy_kcal_per_mol": 94.4}
{"bond": "N-H", "radicals_formed": "COC(=O)c1cccc([N]C(=O)CC(F)(F)F)c1 + hydrogen atom ([H])", "bond_dissociation_enthalpy_kcal_per_mol": 98.2}
{"bond": "C-H", "radicals_formed": "COC(=O)c1cccc(NC(=O)[CH]C(F)(F)F)c1 + hydrogen atom ([H])", "bond_dissociation_enthalpy_kcal_per_mol": 99.8}
{"bond": "C-H", "radicals_formed": "[CH2]OC(=O)c1cccc(NC(=O)CC(F)(F)F)c1 + hydrogen atom ([H])", "bond_dissociation_enthalpy_kcal_per_mol": 100.3}
{"bond": "C-O", "radicals_formed": "methoxy radical (C[O]) + O=[C]c1cccc(NC(=O)CC(F)(F)F)c1", "bond_dissociation_enthalpy_kcal_per_mol": 101.1}
{"bond": "C-C", "radicals_formed": "CO[C]=O + O=C(CC(F)(F)F)Nc1c[c]ccc1", "bond_dissociation_enthalpy_kcal_per_mol": 107.9}
{"bond": "C-N", "radicals_formed": "COC(=O)c1c[c]ccc1 + [NH]C(=O)CC(F)(F)F", "bond_dissociation_enthalpy_kcal_per_mol": 111.8}
{"bond": "C-H", "radicals_formed": "COC(=O)c1c[c]cc(NC(=O)CC(F)(F)F)c1 + hydrogen atom ([H])", "bond_dissociation_enthalpy_kcal_per_mol": 113.0}
{"bond": "C-H", "radicals_formed": "COC(=O)c1cc[c]c(NC(=O)CC(F)(F)F)c1 + hydrogen atom ([H])", "bond_dissociation_enthalpy_kcal_per_mol": 113.5}
{"bond": "C-H", "radicals_formed": "COC(=O)c1[c]c(NC(=O)CC(F)(F)F)ccc1 + hydrogen atom ([H])", "bond_dissociation_enthalpy_kcal_per_mol": 114.5}
{"bond": "C-H", "radicals_formed": "COC(=O)c1[c]ccc(NC(=O)CC(F)(F)F)c1 + hydrogen atom ([H])", "bond_dissociation_enthalpy_kcal_per_mol": 114.6}
{"bond": "C-F", "radicals_formed": "COC(=O)c1cccc(NC(=O)C[C](F)F)c1 + fluorine atom ([F])", "bond_dissociation_enthalpy_kcal_per_mol": 126.3}